**Conformers (computed, isolated molecules, atoms numbered as in the SMILES, hydrogens last, ±0.4 kJ/mol)**

COC(=O)[C@H]1C[N@]1CCO

conformer: shape, energy above the lowest (kJ/mol)
1: C1-O2-C3-O4 0°; O2-C3-C5-C6 152°; C6-N7-C8-C9 -160°; N7-C8-C9-O10 -58°; C8-C9-O10-H21 44°; hydrogen bond O10-H···N7 2.28 Å, 0.0
2: C1-O2-C3-O4 1°; O2-C3-C5-C6 -32°; C6-N7-C8-C9 -161°; N7-C8-C9-O10 -59°; C8-C9-O10-H21 44°; hydrogen bond O10-H···N7 2.29 Å, 1.4
3: C1-O2-C3-O4 0°; O2-C3-C5-C6 -161°; C6-N7-C8-C9 -156°; N7-C8-C9-O10 67°; C8-C9-O10-H21 -71°, 1.9
4: C1-O2-C3-O4 2°; O2-C3-C5-C6 20°; C6-N7-C8-C9 -153°; N7-C8-C9-O10 67°; C8-C9-O10-H21 -75°; hydrogen bond O10-H···O4 2.19 Å, 2.1
5: C1-O2-C3-O4 2°; O2-C3-C5-C6 -27°; C6-N7-C8-C9 99°; N7-C8-C9-O10 -60°; C8-C9-O10-H21 69°, 6.6

COC(=O)[C@H]1C[N@]1Cc1ccccc1

1: C1-O2-C3-O4 0°; O2-C3-C5-C6 153°; C6-N7-C8-C9 -150°; N7-C8-C9-C10 -49°, 0.0
2: C1-O2-C3-O4 -1°; O2-C3-C5-C6 153°; C6-N7-C8-C9 -151°; N7-C8-C9-C10 -53°, 0.2
3: C1-O2-C3-O4 1°; O2-C3-C5-C6 153°; C6-N7-C8-C9 86°; N7-C8-C9-C10 54°, 1.5
4: C1-O2-C3-O4 1°; O2-C3-C5-C6 -32°; C6-N7-C8-C9 -153°; N7-C8-C9-C10 -65°, 2.1
5: C1-O2-C3-O4 1°; O2-C3-C5-C6 -31°; C6-N7-C8-C9 86°; N7-C8-C9-C10 -118°, 2.3

COC(=O)[C@H]1C[N@@]1Cc1ccccc1

1: C1-O2-C3-O4 -2°; O2-C3-C5-C6 167°; C6-N7-C8-C9 143°; N7-C8-C9-C10 -132°, 0.0
2: C1-O2-C3-O4 1°; O2-C3-C5-C6 161°; C6-N7-C8-C9 -90°; N7-C8-C9-C10 -54°, 6.2
3: C1-O2-C3-O4 5°; O2-C3-C5-C6 -21°; C6-N7-C8-C9 139°; N7-C8-C9-C10 -147°, 10.1

COC(=O)[C@H]1C[N@]1OC(C)=O

1: C1-O2-C3-O4 -2°; O2-C3-C5-C6 159°; C6-N7-O8-C9 -149°; N7-O8-C9-C10 -171°, 0.0
2: C1-O2-C3-O4 -2°; O2-C3-C5-C6 160°; C6-N7-O8-C9 -149°; N7-O8-C9-C10 -174°, 0.4
3: C1-O2-C3-O4 -2°; O2-C3-C5-C6 162°; C6-N7-O8-C9 -147°; N7-O8-C9-C10 -173°, 0.4
4: C1-O2-C3-O4 3°; O2-C3-C5-C6 -32°; C6-N7-O8-C9 -150°; N7-O8-C9-C10 -174°, 3.1
5: C1-O2-C3-O4 1°; O2-C3-C5-C6 158°; C6-N7-O8-C9 170°; N7-O8-C9-C10 0°, 6.4